Conformers, computed (isolated molecules, atoms numbered as in the SMILES, hydrogens last, machine-learned potential, ±0.1 kcal/mol):

**OB(O)N1NCCCC[C@@H]1Cc1cccc2c1CCC2**

conformer: shape | relative energy (kcal/mol)
- 1: H21-O1-B2-O3 4°; O1-B2-O3-H22 16°; O1-B2-N4-N5 0°; C9-C10-C11-C12 176°; C10-C11-C12-C13 97° | 0.00
- 2: H21-O1-B2-O3 169°; O1-B2-O3-H22 155°; O1-B2-N4-N5 -11°; C9-C10-C11-C12 170°; C10-C11-C12-C13 98° | 1.79
- 3: H21-O1-B2-O3 0°; O1-B2-O3-H22 1°; O1-B2-N4-N5 177°; C9-C10-C11-C12 64°; C10-C11-C12-C13 75° | 3.87
- 4: H21-O1-B2-O3 -32°; O1-B2-O3-H22 -9°; O1-B2-N4-N5 153°; C9-C10-C11-C12 -76°; C10-C11-C12-C13 87° | 8.90

**COC(=O)NC(=S)NC#N**

- 1: C1-O2-C3-O4 0°; O2-C3-N5-C6 -180°; C3-N5-C6-S7 179°; N5-C6-N8-C9 180°; hydrogen bond N8-H···O4 1.82 Å | 0.00
- 2: C1-O2-C3-O4 0°; O2-C3-N5-C6 1°; C3-N5-C6-S7 179°; N5-C6-N8-C9 180° | 5.12
- 3: C1-O2-C3-O4 180°; O2-C3-N5-C6 180°; C3-N5-C6-S7 180°; N5-C6-N8-C9 180°; hydrogen bond N8-H···O4 1.79 Å | 7.54
- 4: C1-O2-C3-O4 0°; O2-C3-N5-C6 179°; C3-N5-C6-S7 0°; N5-C6-N8-C9 0° | 7.75

**COC[C@@H](CCc1ccccc1)N=O**

- 1: C1-O2-C3-C4 175°; O2-C3-C4-C5 178°; C3-C4-C5-C6 -172°; C4-C5-C6-C7 66°; C5-C6-C7-C8 76° | 0.00
- 2: C1-O2-C3-C4 175°; O2-C3-C4-C5 176°; C3-C4-C5-C6 -178°; C4-C5-C6-C7 176°; C5-C6-C7-C8 89° | 0.56
- 3: C1-O2-C3-C4 -72°; O2-C3-C4-C5 -178°; C3-C4-C5-C6 -174°; C4-C5-C6-C7 63°; C5-C6-C7-C8 75° | 0.82
- 4: C1-O2-C3-C4 -180°; O2-C3-C4-C5 -48°; C3-C4-C5-C6 -79°; C4-C5-C6-C7 63°; C5-C6-C7-C8 59° | 1.29
- 5: C1-O2-C3-C4 -177°; O2-C3-C4-C5 -45°; C3-C4-C5-C6 -168°; C4-C5-C6-C7 65°; C5-C6-C7-C8 76° | 1.36

**CN(c1cccs1)c1cc(NN)cc(F)c1OC(F)(F)F**

- 1: C1-N2-C3-C4 108°; C1-N2-C8-C9 -13°; C9-C10-N11-N12 24°; C10-N11-N12-H30 -84°; C14-C16-O17-C18 90° | 0.00
- 2: C1-N2-C3-C4 160°; C1-N2-C8-C9 134°; C9-C10-N11-N12 22°; C10-N11-N12-H30 -84°; C14-C16-O17-C18 92° | 0.03
- 3: C1-N2-C3-C4 162°; C1-N2-C8-C9 135°; C9-C10-N11-N12 -21°; C10-N11-N12-H30 82°; C14-C16-O17-C18 92° | 0.05
- 4: C1-N2-C3-C4 109°; C1-N2-C8-C9 -13°; C9-C10-N11-N12 24°; C10-N11-N12-H30 93°; C14-C16-O17-C18 90° | 0.40
- 5: C1-N2-C3-C4 109°; C1-N2-C8-C9 -14°; C9-C10-N11-N12 163°; C10-N11-N12-H30 147°; C14-C16-O17-C18 89° | 0.57